## Torsional energies of C=C[C@@H]1C[C@@H]1C(C)C, calculated (gas phase, the rest relaxed at each angle, atoms numbered as in the SMILES, hydrogens last, machine-learned potential, ±0.4 kJ/mol)

C4-C5-C6-C7 angle (degrees)  relative energy (kJ/mol)
0                            14
30                           14
60                           4
90                           0
120                          16
150                          28
180                          20
210                          15
240                          20
270                          29
300                          20
330                          16